Conformers (calculated, isolated molecules, atoms numbered as in the SMILES, hydrogens last, ±0.1 kcal/mol)

CN(/C=C/c1ccccc1)CC#N

conformer  shape                                                    ΔE (kcal/mol)
1          C1-N2-C3-C4 -144°; C3-C4-C5-C6 -157°; C1-N2-C11-C12 69°  0.00
2          C1-N2-C3-C4 7°; C3-C4-C5-C6 158°; C1-N2-C11-C12 64°      0.04

CN(/C=C\c1ccccc1)CC#N

conformer  shape                                                   ΔE (kcal/mol)
1          C1-N2-C3-C4 173°; C3-C4-C5-C6 154°; C1-N2-C11-C12 63°   0.00
2          C1-N2-C3-C4 174°; C3-C4-C5-C6 157°; C1-N2-C11-C12 -72°  0.55
3          C1-N2-C3-C4 60°; C3-C4-C5-C6 24°; C1-N2-C11-C12 64°     0.61
4          C1-N2-C3-C4 60°; C3-C4-C5-C6 24°; C1-N2-C11-C12 -64°    1.91
5          C1-N2-C3-C4 19°; C3-C4-C5-C6 83°; C1-N2-C11-C12 65°     2.14